**Calculated reaction thermochemistry (isolated molecules, 298.15 K, from a machine-learned potential, ±0.03 eV)**

reaction	reaction enthalpy (eV)	Gibbs energy of reaction (eV)	log10 K
COOCC(O)CC#N + O = COOCC(O)CC(N)=O	-0.819	-0.326	5.5
COOCC(O)CC#N + C = CCC#N + COOCCO	0.278	0.162	-2.7
COOCC(O)CC#N + [H][H] = CO + N#CCC(O)CO	-2.947	-3.103	52.4
COOCC(O)CC#N + ClCl = COOC(Cl)C(O)CC#N + Cl	-1.360	-1.327	22.4
COOCC(O)CC(=O)O + CN = CNC(=O)CC(O)COOC + O	-0.340	-0.295	5.0
COOCC(O)CC(=O)O + CO = COOCC(O)CC(=O)OC + O	-0.170	-0.122	2.1
COOCC(O)CC(=O)O = COOCC=CC(=O)O + O	0.557	0.062	-1.0
COOCC(O)CC(=O)O = COOCC(C)O + O=C=O	-0.276	-0.746	12.6
COOCC(O)CO + C = CO + COOCC(C)O	0.294	0.194	-3.3
COOCC(O)CO = C=C(O)COOC + O	0.310	-0.167	2.8
COOCC(O)CO + ClCl = OCC(O)COOCCl + Cl	-1.368	-1.314	22.2
COOCC(O)CO + ClCl = COOCC(O)C(O)Cl + Cl	-1.431	-1.376	23.3
COP(=O)(CC(C)O)OC + C = CC + COP(=O)(CCO)OC	0.314	0.271	-4.6
COP(=O)(CC(C)O)OC + ClCl = COP(=O)(CC(C)O)OCCl + Cl	-1.214	-1.167	19.7
COP(=O)(CC(C)O)OC + C = CCO + CCP(=O)(OC)OC	0.437	0.299	-5.1
COP(=O)(CC(C)O)OC = C=CCP(=O)(OC)OC + O	0.671	0.151	-2.6
COP(=O)(CC(O)CC(C)(C)C)OC + C = CC(C)(C)C + COP(=O)(CC(C)O)OC	0.006	-0.048	0.8
COP(=O)(CC(O)CC(C)(C)C)OC + C = CC(C)(C)CCO + CCP(=O)(OC)OC	0.418	0.236	-4.0
COP(=O)(CC(O)CC(C)(C)C)OC = COP(=O)(C=CCC(C)(C)C)OC + O	0.507	-0.013	0.2
COP(=O)(CC(O)CC(C)(C)C)OC + ClCl = COP(=O)(CC(O)CC(C)(C)C)OCCl + Cl	-1.204	-1.128	19.1
COP(=O)(CC(O)CCl)OC = C=C(O)CP(=O)(OC)OC + Cl	0.436	-0.026	0.4
COP(=O)(CC(O)CCl)OC + ClCl = COP(=O)(CC(O)C(Cl)Cl)OC + Cl	-1.074	-1.029	17.4
COP(=O)(CC(O)CCl)OC = COP(=O)(CC(=O)CCl)OC + [H][H]	0.852	0.455	-7.7
COP(=O)(CC(O)CCl)OC + C = CCP(=O)(OC)OC + OCCCl	0.389	0.249	-4.2
COP(=O)(CC(O)CSC)OC = COP(=O)(CC=CSC)OC + O	0.479	-0.038	0.6
COP(=O)(CC(O)CSC)OC + ClCl = COP(=O)(CC(O)C(Cl)SC)OC + Cl	-1.249	-1.208	20.4
COP(=O)(CC(O)CSC)OC = COP(=O)(CC(=O)CSC)OC + [H][H]	0.627	0.225	-3.8
COP(=O)(CC(O)CSC)OC + C = CCSC + COP(=O)(CCO)OC	0.255	0.127	-2.1
COP(=O)(CC(O)C[N+](=O)[O-])OC = COP(=O)(C=CC[N+](=O)[O-])OC + O	0.708	0.166	-2.8
COP(=O)(CC(O)C[N+](=O)[O-])OC + C = COP(=O)(CC(C)O)OC + C[N+](=O)[O-]	0.149	0.001	-0.0
COP(=O)(CC(O)C[N+](=O)[O-])OC + C = CC(O)C[N+](=O)[O-] + COP(C)(=O)OC	0.118	-0.030	0.5
COP(=O)(CC(O)C[N+](=O)[O-])OC = COP(=O)(CC(=O)C[N+](=O)[O-])OC + [H][H]	0.940	0.527	-8.9
COP(=O)(OC)OCC(O)CC(C)(C)C = COP(=O)(OC)OCC=CC(C)(C)C + O	0.556	-0.001	0.0
COP(=O)(OC)OCC(O)CC(C)(C)C + ClCl = COP(=O)(OC)OCC(O)C(Cl)C(C)(C)C + Cl	-1.281	-1.236	20.9
COP(=O)(OC)OCC(O)CC(C)(C)C + O = CO + COP(=O)(O)OCC(O)CC(C)(C)C	0.171	0.112	-1.9
COP(=O)(OC)OCC(O)CC(C)(C)C = COP(=O)(OC)OCC(=O)CC(C)(C)C + [H][H]	0.791	0.409	-6.9
COP(=O)(OC)OCC(O)CC(C)C + ClCl = COP(=O)(OC)OC(Cl)C(O)CC(C)C + Cl	-1.283	-1.274	21.5
COP(=O)(OC)OCC(O)CC(C)C + C = CC(C)CCO + CCOP(=O)(OC)OC	0.366	0.171	-2.9
COP(=O)(OC)OCC(O)CC(C)C = COP(=O)(OC)OC=CCC(C)C + O	0.480	-0.051	0.9
COP(=O)(OC)OCC(O)CC(C)C + O = CO + COP(=O)(O)OCC(O)CC(C)C	0.079	0.015	-0.3
COP(=O)(OC)OCC(O)CF + C = CCOP(=O)(OC)OC + OCCF	0.351	0.185	-3.1
COP(=O)(OC)OCC(O)CF + O = CO + COP(=O)(O)OCC(O)CF	0.143	0.101	-1.7
COP(=O)(OC)OCC(O)CF = COP(=O)(OC)OCC=CF + O	0.647	0.107	-1.8
COP(=O)(OC)OCC(O)CF = COP(=O)(OC)OCC(=O)CF + [H][H]	0.945	0.529	-8.9
CP(C)(=O)CC(O)CC(=O)O + C = CCC(=O)O + CP(C)(=O)CCO	0.336	0.183	-3.1
CP(C)(=O)CC(O)CC(=O)O + CN = CNC(=O)CC(O)CP(C)(C)=O + O	-0.334	-0.310	5.2
CP(C)(=O)CC(O)CC(=O)O = CC(O)CP(C)(C)=O + O=C=O	-0.254	-0.752	12.7
CP(C)(=O)CC(O)CC(=O)O + ClCl = CP(C)(=O)C(Cl)C(O)CC(=O)O + Cl	-1.146	-1.101	18.6